**Computed bond lengths and angles (gas phase, atoms numbered as in the SMILES, hydrogens last)**

c1nnc2cnc3c(c2n1)OCS3

bond: length (Å)
C1:N2: 1.372
N2:N3: 1.296
N3:C4: 1.360
C4:C5: 1.416
C5:N6: 1.316
N6:C7: 1.346
C7:C8: 1.380
C8:C9: 1.401
C9:N10: 1.357
C8-O11: 1.352
O11-C12: 1.428
C12-S13: 1.828
N10:C1: 1.307
C9:C4: 1.411
S13-C7: 1.754
C1-H14: 1.081
C5-H15: 1.082
C12-H16: 1.090
C12-H17: 1.084

angle: value (degrees)
N2-C1-N10: 128.0
C1-N2-N3: 118.4
N2-N3-C4: 118.5
N3-C4-C5: 118.6
N3-C4-C9: 121.0
C5-C4-C9: 120.4
C4-C5-N6: 122.6
C5-N6-C7: 116.6
N6-C7-C8: 125.9
N6-C7-S13: 123.3
C8-C7-S13: 110.7
C7-C8-C9: 118.5
C7-C8-O11: 116.9
C9-C8-O11: 124.5

C[C@H](OC(F)(F)F)c1cnccc1N

bond: length (Å)
C1-C2: 1.515
C2-O3: 1.461
O3-C4: 1.338
C4-F5: 1.335
C4-F6: 1.322
C4-F7: 1.338
C2-C8: 1.502
C8:C9: 1.390
C9:N10: 1.333
N10:C11: 1.336
C11:C12: 1.384
C12:C13: 1.396
C13-N14: 1.381
C13:C8: 1.404
C1-H15: 1.088
C1-H16: 1.088
C1-H17: 1.088
C2-H18: 1.090
C9-H19: 1.085
C11-H20: 1.082
C12-H21: 1.082
N14-H22: 1.006
N14-H23: 1.005

angle: value (degrees)
C1-C2-O3: 105.9
C1-C2-C8: 113.3
O3-C2-C8: 111.0
C2-O3-C4: 115.8
O3-C4-F5: 113.0
O3-C4-F6: 108.2
O3-C4-F7: 112.2
F5-C4-F6: 108.4
F5-C4-F7: 106.6
F6-C4-F7: 108.2
C2-C8-C9: 119.0
C2-C8-C13: 123.0
C9-C8-C13: 118.0
C8-C9-N10: 125.5